## Heats of reaction, computed (isolated molecules, 298.15 K, ±3 kJ/mol)

reaction: type, reaction enthalpy (kJ/mol)
OCc1ncc2c(n1)CCC2Cc1cn[nH]n1 + C (methane) → CC1CCc2nc(CO)ncc21 + Cc1cn[nH]n1: exchange of groups with methane, 13.7
OCc1nccnc1Br + ClCl (chlorine) → OCc1nc(Cl)cnc1Br + Cl (hydrogen chloride): chlorination of the aromatic ring, -120.3
OCc1nccnn1 → O=Cc1nccnn1 + [H][H] (hydrogen): loss of hydrogen from the alcohol, 95.8